**Calculated bond lengths and angles (gas phase, atoms numbered as in the SMILES, hydrogens last)**

CN(C)[C@@H]1CCC(=O)[C@@H](C(C)(C)C)C1:

| bond | length (Å) |
| --- | --- |
| C1-N2 | 1.453 |
| N2-C3 | 1.453 |
| N2-C4 | 1.462 |
| C4-C5 | 1.527 |
| C5-C6 | 1.531 |
| C6-C7 | 1.519 |
| C7=O8 | 1.213 |
| C7-C9 | 1.526 |
| C9-C10 | 1.558 |
| C10-C11 | 1.529 |
| C10-C12 | 1.530 |
| C10-C13 | 1.529 |
| C9-C14 | 1.539 |
| C14-C4 | 1.527 |
| C1-H15 | 1.101 |
| C1-H16 | 1.087 |
| C1-H17 | 1.088 |
| C3-H18 | 1.088 |
| C3-H19 | 1.087 |
| C3-H20 | 1.101 |
| C4-H21 | 1.104 |
| C5-H22 | 1.089 |
| C5-H23 | 1.091 |
| C6-H24 | 1.092 |
| C6-H25 | 1.089 |
| C9-H26 | 1.093 |
| C11-H27 | 1.091 |
| C11-H28 | 1.091 |
| C11-H29 | 1.091 |
| C12-H30 | 1.089 |
| C12-H31 | 1.091 |
| C12-H32 | 1.092 |
| C13-H33 | 1.091 |
| C13-H34 | 1.091 |
| C13-H35 | 1.087 |
| C14-H36 | 1.091 |
| C14-H37 | 1.089 |

| angle | value (degrees) |
| --- | --- |
| C1-N2-C3 | 109.4 |
| C1-N2-C4 | 112.0 |
| C3-N2-C4 | 112.0 |
| N2-C4-C5 | 110.8 |
| N2-C4-C14 | 111.0 |
| C5-C4-C14 | 106.2 |
| C4-C5-C6 | 110.3 |
| C5-C6-C7 | 115.0 |
| C6-C7-O8 | 119.3 |
| C6-C7-C9 | 120.4 |
| O8-C7-C9 | 120.2 |
| C7-C9-C10 | 111.3 |
| C7-C9-C14 | 112.9 |
| C10-C9-C14 | 112.9 |

CN(C)[C@@H]1CCC(=O)[C@@H](C(F)(F)F)C1:

| bond | length (Å) |
| --- | --- |
| C1-N2 | 1.452 |
| N2-C3 | 1.452 |
| N2-C4 | 1.462 |
| C4-C5 | 1.524 |
| C5-C6 | 1.532 |
| C6-C7 | 1.507 |
| C7=O8 | 1.209 |
| C7-C9 | 1.532 |
| C9-C10 | 1.515 |
| C10-F11 | 1.334 |
| C10-F12 | 1.343 |
| C10-F13 | 1.338 |
| C9-C14 | 1.536 |
| C14-C4 | 1.537 |
| C1-H15 | 1.089 |
| C1-H16 | 1.100 |
| C1-H17 | 1.088 |
| C3-H18 | 1.089 |
| C3-H19 | 1.089 |
| C3-H20 | 1.100 |
| C4-H21 | 1.092 |
| C5-H22 | 1.089 |
| C5-H23 | 1.093 |
| C6-H24 | 1.092 |
| C6-H25 | 1.087 |
| C9-H26 | 1.090 |
| C14-H27 | 1.090 |
| C14-H28 | 1.092 |

| angle | value (degrees) |
| --- | --- |
| C1-N2-C3 | 110.2 |
| C1-N2-C4 | 115.0 |
| C3-N2-C4 | 112.2 |
| N2-C4-C5 | 111.3 |
| N2-C4-C14 | 114.4 |
| C5-C4-C14 | 109.7 |
| C4-C5-C6 | 111.0 |
| C5-C6-C7 | 110.7 |
| C6-C7-O8 | 123.2 |
| C6-C7-C9 | 116.4 |
| O8-C7-C9 | 120.3 |
| C7-C9-C10 | 111.4 |
| C7-C9-C14 | 111.1 |
| C10-C9-C14 | 112.9 |

CN(C)[C@@H]1CCC(=O)[C@H](C(F)(F)F)C1:

| bond | length (Å) |
| --- | --- |
| C1-N2 | 1.451 |
| N2-C3 | 1.453 |
| N2-C4 | 1.460 |
| C4-C5 | 1.524 |
| C5-C6 | 1.531 |
| C6-C7 | 1.509 |
| C7=O8 | 1.207 |
| C7-C9 | 1.526 |
| C9-C10 | 1.512 |
| C10-F11 | 1.333 |
| C10-F12 | 1.346 |
| C10-F13 | 1.332 |
| C9-C14 | 1.534 |
| C14-C4 | 1.535 |
| C1-H15 | 1.089 |
| C1-H16 | 1.100 |
| C1-H17 | 1.089 |
| C3-H18 | 1.088 |
| C3-H19 | 1.089 |
| C3-H20 | 1.099 |
| C4-H21 | 1.096 |
| C5-H22 | 1.092 |
| C5-H23 | 1.089 |
| C6-H24 | 1.094 |
| C6-H25 | 1.087 |
| C9-H26 | 1.094 |
| C14-H27 | 1.090 |
| C14-H28 | 1.092 |

| angle | value (degrees) |
| --- | --- |
| C1-N2-C3 | 110.2 |
| C1-N2-C4 | 112.3 |
| C3-N2-C4 | 114.5 |
| N2-C4-C5 | 111.2 |
| N2-C4-C14 | 115.0 |
| C5-C4-C14 | 110.0 |
| C4-C5-C6 | 111.0 |
| C5-C6-C7 | 110.7 |
| C6-C7-O8 | 123.3 |
| C6-C7-C9 | 113.5 |
| O8-C7-C9 | 123.2 |
| C7-C9-C10 | 113.0 |
| C7-C9-C14 | 109.4 |
| C10-C9-C14 | 111.8 |

CN(C)[C@@H]1CCC(=O)[C@H](C2CC2)C1:

| bond | length (Å) |
| --- | --- |
| C1-N2 | 1.453 |
| N2-C3 | 1.451 |
| N2-C4 | 1.463 |
| C4-C5 | 1.525 |
| C5-C6 | 1.532 |
| C6-C7 | 1.511 |
| C7=O8 | 1.211 |
| C7-C9 | 1.521 |
| C9-C10 | 1.501 |
| C10-C11 | 1.502 |
| C11-C12 | 1.506 |
| C9-C13 | 1.536 |
| C13-C4 | 1.533 |
| C12-C10 | 1.497 |
| C1-H14 | 1.089 |
| C1-H15 | 1.087 |
| C1-H16 | 1.099 |
| C3-H17 | 1.100 |
| C3-H18 | 1.089 |
| C3-H19 | 1.089 |
| C4-H20 | 1.096 |
| C5-H21 | 1.089 |
| C5-H22 | 1.093 |
| C6-H23 | 1.094 |
| C6-H24 | 1.088 |
| C9-H25 | 1.098 |
| C10-H26 | 1.082 |
| C11-H27 | 1.079 |
| C11-H28 | 1.081 |
| C12-H29 | 1.078 |
| C12-H30 | 1.080 |
| C13-H31 | 1.094 |
| C13-H32 | 1.091 |

| angle | value (degrees) |
| --- | --- |
| C1-N2-C3 | 110.1 |
| C1-N2-C4 | 114.4 |
| C3-N2-C4 | 112.2 |
| N2-C4-C5 | 111.2 |
| N2-C4-C13 | 115.4 |
| C5-C4-C13 | 110.0 |
| C4-C5-C6 | 110.9 |
| C5-C6-C7 | 110.4 |
| C6-C7-O8 | 122.5 |
| C6-C7-C9 | 114.6 |
| O8-C7-C9 | 122.7 |
| C7-C9-C10 | 112.5 |
| C7-C9-C13 | 108.4 |
| C10-C9-C13 | 112.6 |

CN(C)[C@@H]1CCC(=O)[C@H](C=O)C1:

| bond | length (Å) |
| --- | --- |
| C1-N2 | 1.456 |
| N2-C3 | 1.456 |
| N2-C4 | 1.467 |
| C4-C5 | 1.529 |
| C5-C6 | 1.533 |
| C6-C7 | 1.506 |
| C7=O8 | 1.209 |
| C7-C9 | 1.517 |
| C9-C10 | 1.517 |
| C10=O11 | 1.206 |
| C9-C12 | 1.535 |
| C12-C4 | 1.530 |
| C1-H13 | 1.086 |
| C1-H14 | 1.088 |
| C1-H15 | 1.101 |
| C3-H16 | 1.088 |
| C3-H17 | 1.100 |
| C3-H18 | 1.086 |
| C4-H19 | 1.103 |
| C5-H20 | 1.092 |
| C5-H21 | 1.088 |
| C6-H22 | 1.088 |
| C6-H23 | 1.092 |
| C9-H24 | 1.094 |
| C10-H25 | 1.105 |
| C12-H26 | 1.091 |
| C12-H27 | 1.090 |

| angle | value (degrees) |
| --- | --- |
| C1-N2-C3 | 108.2 |
| C1-N2-C4 | 113.4 |
| C3-N2-C4 | 110.9 |
| N2-C4-C5 | 112.9 |
| N2-C4-C12 | 109.4 |
| C5-C4-C12 | 108.1 |
| C4-C5-C6 | 112.8 |
| C5-C6-C7 | 109.8 |
| C6-C7-O8 | 123.5 |
| C6-C7-C9 | 114.3 |
| O8-C7-C9 | 122.0 |
| C7-C9-C10 | 110.6 |
| C7-C9-C12 | 110.6 |
| C10-C9-C12 | 112.4 |